## Calculated enthalpies of homolysis (isolated molecules, 298.15 K, ±0.5 kcal/mol)

### CCCN=CCS

| bond | radicals formed | enthalpy of homolysis (kcal/mol) |
| --- | --- | --- |
| C-C | [CH3] + [CH2]CN=CCS | 90.5 |
| C-C | [CH2]C + [CH2]N=CCS | 77.7 |
| C-N | [CH2]CC + [N]=CCS | 76.8 |
| C-C | [CH]=NCCC + [CH2]S | 84.2 |
| C-S | [CH2]C=NCCC + [SH] | 64.0 |
| C-H | [CH2]CCN=CCS + [H] | 101.9 |
| C-H | C[CH]CN=CCS + [H] | 99.8 |
| C-H | CC[CH]N=CCS + [H] | 86.1 |
| C-H | CCCN=[C]CS + [H] | 97.3 |
| C-H | CCCN=C[CH]S + [H] | 84.9 |
| S-H | CCCN=CC[S] + [H] | 87.7 |

### CCCN=CCS(C)(=O)=O

| bond | radicals formed | enthalpy of homolysis (kcal/mol) |
| --- | --- | --- |
| C-C | [CH3] + [CH2]CN=CCS(C)(=O)=O | 90.7 |
| C-C | [CH2]C + [CH2]N=CCS(C)(=O)=O | 77.5 |
| C-N | [CH2]CC + CS(=O)(=O)CC=[N] | 78.0 |
| C-C | [CH]=NCCC + [CH2]S(C)(=O)=O | 93.5 |
| C-S | [CH2]C=NCCC + C[S](=O)=O | 61.4 |
| C-S | CCCN=CC[S](=O)=O + [CH3] | 73.2 |
| C-H | [CH2]CCN=CCS(C)(=O)=O + [H] | 100.9 |
| C-H | C[CH]CN=CCS(C)(=O)=O + [H] | 99.4 |
| C-H | CC[CH]N=CCS(C)(=O)=O + [H] | 85.6 |
| C-H | CCCN=[C]CS(C)(=O)=O + [H] | 98.1 |
| C-H | CCCN=C[CH]S(C)(=O)=O + [H] | 93.4 |
| C-H | [CH2]S(=O)(=O)CC=NCCC + [H] | 104.7 |